Calculated proton affinities (gas phase, 298.15 K, from a machine-learned potential, ±0.6 kcal/mol)

**CCNC(=O)C(CC=O)NC(C)=O**

ion formed,atom,proton affinity (kcal/mol)
CCNC(=O)C(CC=O)NC(C)=[OH+],O,220.9
CCNC(=[OH+])C(CC=O)NC(C)=O,O,220.4

**CCNC(=O)C(CCN)N(C)C**

ion formed,atom,proton affinity (kcal/mol)
CCNC(=O)C(CC[NH3+])N(C)C,N,242.7
CCNC(=O)C(CCN)[NH+](C)C,N,240.8
CCNC(=[OH+])C(CCN)N(C)C,O,237.2